# Isomers of C10H16FNO3, computed (isolated molecules, 298.15 K, from a machine-learned potential, ±1 kJ/mol)

isomer	relative enthalpy (kJ/mol)
CCN1C[C@@H]2C[C@@H](O)[C@@H](F)[C@@H]2[C@H]1C(=O)O	0.0
CCN1C[C@@H]2C[C@H](O)[C@@H](F)[C@@H]2[C@@H]1C(=O)O	4.3
CCN1C[C@@H]2C[C@@H](O)[C@@H](F)[C@@H]2[C@@H]1C(=O)O	5.0
CCN1C[C@@H]2C[C@@H](O)[C@H](F)[C@@H]2[C@@H]1C(=O)O	13.4